## Calculated bonds broken and formed (gas phase, 298.15 K, bond dissociation enthalpies in kJ/mol, ±2 kJ/mol)

C=CC=NCC(=O)O + hydrogen ([H][H]) -> C=CC=NCC=O + water (O)
Broken: C-O in C=CC=NCC(=O)O 460, H-H in hydrogen ([H][H]) 435
Formed: C-H in C=CC=NCC=O 377, O-H in water (O) 496
ΔH = 895 - 873 = 22 kJ/mol

COC(=O)CNC(=O)NCC1CC1 + ammonia (N) -> aminocyclopropane (NC1CC1) + CNC(=O)NCC(=O)OC
Broken: C-C in COC(=O)CNC(=O)NCC1CC1 388, N-H in ammonia (N) 449
Formed: C-N in aminocyclopropane (NC1CC1) 400, C-H in CNC(=O)NCC(=O)OC 392
ΔH = 837 - 792 = 45 kJ/mol

O=C(S)Cc1ccccc1 + chlorine (ClCl) -> hydrogen chloride (Cl) + O=C(S)Cc1ccc(Cl)cc1
Broken: H-C in O=C(S)Cc1ccccc1 473, Cl-Cl in chlorine (ClCl) 242
Formed: H-Cl in hydrogen chloride (Cl) 431, C-Cl in O=C(S)Cc1ccc(Cl)cc1 406
ΔH = 715 - 837 = -122 kJ/mol

NCC=CC(=O)OCC(N)=O + chlorine (ClCl) -> hydrogen chloride (Cl) + NCC=CC(=O)OC(Cl)C(N)=O
Broken: H-C in NCC=CC(=O)OCC(N)=O 384, Cl-Cl in chlorine (ClCl) 242
Formed: H-Cl in hydrogen chloride (Cl) 431, C-Cl in NCC=CC(=O)OC(Cl)C(N)=O 306
ΔH = 626 - 737 = -111 kJ/mol

CC(N)(C#N)C=O + hydrogen chloride (Cl) -> CC(N)(Cl)C#N + formaldehyde (C=O)
Broken: C-C in CC(N)(C#N)C=O 267, Cl-H in hydrogen chloride (Cl) 431
Formed: C-Cl in CC(N)(Cl)C#N 281, C-H in formaldehyde (C=O) 368
ΔH = 698 - 649 = 49 kJ/mol